Relaxed molecules: calculated positions (Å); atoms in the order of the SMILES, hydrogens last

## C#CC[C@H]1N[C@@H]1O

14
C#CC[C@H]1N[C@@H]1O
C 0.607 -0.421 3.021
C 0.685 0.081 1.928
C 0.759 0.661 0.586
C 0.245 -0.282 -0.472
N -1.208 -0.545 -0.563
C -0.560 0.235 -1.594
O -0.534 -0.327 -2.859
H 0.544 -0.860 3.985
H 0.178 1.585 0.564
H 1.793 0.929 0.365
H 0.843 -1.168 -0.645
H -1.730 0.030 0.088
H -0.744 1.301 -1.643
H -0.878 -1.219 -2.763

Bonds of each atom but hydrogen, with their lengths:
C1: C2 1.205, H8 1.061
C2: C1 1.205, C3 1.464
C3: C2 1.464, C4 1.508, H9 1.092, H10 1.091
C4: C3 1.508, N5 1.479, C6 1.475, H11 1.083
N5: C4 1.479, C6 1.446, H12 1.013
C6: C4 1.475, N5 1.446, O7 1.384, H13 1.083
O7: C6 1.384, H14 0.961

Triple bond: C1#C2

## C=C[C@H]1C(=O)N[C@H]1CC(C)=O

22
C=C[C@H]1C(=O)N[C@H]1CC(C)=O
C -1.981 2.296 0.281
C -0.891 1.897 0.937
C -0.746 0.573 1.607
C -1.856 -0.472 1.369
O -3.040 -0.529 1.578
N -0.967 -1.343 0.814
C 0.208 -0.488 0.961
C 0.872 -0.121 -0.344
C 1.451 -1.328 -1.052
C 2.209 -1.061 -2.324
O 1.299 -2.449 -0.615
H -2.021 3.273 -0.178
H -2.857 1.666 0.213
H -0.040 2.567 1.011
H -0.541 0.695 2.671
H -1.043 -2.300 0.513
H 0.937 -0.895 1.661
H 1.669 0.610 -0.185
H 0.151 0.354 -1.015
H 3.081 -0.443 -2.110
H 1.583 -0.504 -3.020
H 2.524 -1.998 -2.772

Bonds of each atom but hydrogen, with their lengths:
C1: C2 1.333, H12 1.080, H13 1.081
C2: C1 1.333, C3 1.491, H14 1.086
C3: C2 1.491, C4 1.543, C7 1.566, H15 1.090
C4: C3 1.543, O5 1.204, N6 1.363
O5: C4 1.204
N6: C4 1.363, C7 1.461, H16 1.006
C7: C3 1.566, N6 1.461, C8 1.510, H17 1.090
C8: C7 1.510, C9 1.514, H18 1.093, H19 1.093
C9: C8 1.514, C10 1.505, O11 1.213
C10: C9 1.505, H20 1.090, H21 1.089, H22 1.085
O11: C9 1.213

Double bonds: C1=C2, C4=O5, C9=O11

## CC(=O)C/C=C\N(C)C[Si](C)(C)C

34
CC(=O)C/C=C\N(C)C[Si](C)(C)C
C 0.860 3.424 -1.147
C 1.386 2.318 -0.271
O 0.909 2.088 0.822
C 2.502 1.465 -0.849
C 1.865 0.468 -1.787
C 1.141 -0.632 -1.475
N 1.003 -1.302 -0.294
C 1.883 -1.072 0.829
C -0.217 -2.070 -0.065
Si -1.659 -1.090 0.682
C -3.097 -2.275 0.862
C -2.101 0.295 -0.488
C -1.185 -0.391 2.344
H -0.031 3.861 -0.709
H 0.641 3.035 -2.142
H 1.629 4.189 -1.258
H 3.191 2.096 -1.410
H 3.043 1.014 -0.024
H 1.864 0.731 -2.835
H 0.590 -1.102 -2.284
H 2.915 -1.091 0.481
H 1.698 -0.127 1.344
H 1.749 -1.888 1.538
H 0.029 -2.931 0.566
H -0.541 -2.483 -1.026
H -3.383 -2.704 -0.100
H -2.851 -3.099 1.534
H -3.971 -1.767 1.272
H -2.345 -0.081 -1.483
H -1.270 0.995 -0.583
H -2.965 0.851 -0.118
H -0.419 0.378 2.241
H -0.812 -1.167 3.015
H -2.054 0.067 2.821

Bonds of each atom but hydrogen, with their lengths:
C1: C2 1.506, H14 1.085, H15 1.091, H16 1.090
C2: C1 1.506, O3 1.215, C4 1.519
O3: C2 1.215
C4: C2 1.519, C5 1.510, H17 1.090, H18 1.085
C5: C4 1.510, C6 1.353, H19 1.080
C6: C5 1.353, N7 1.365, H20 1.086
N7: C6 1.365, C8 1.445, C9 1.460
C8: N7 1.445, H21 1.089, H22 1.092, H23 1.089
C9: N7 1.460, Si10 1.897, H24 1.095, H25 1.095
Si10: C9 1.897, C11 1.872, C12 1.866, C13 1.864
C11: Si10 1.872, H26 1.091, H27 1.091, H28 1.091
C12: Si10 1.866, H29 1.091, H30 1.091, H31 1.092
C13: Si10 1.864, H32 1.090, H33 1.092, H34 1.092

Double bonds: C2=O3, C5=C6

C5=C6 Z: C4 and N7 on the same side